**Computed torsional profiles (isolated molecules, the rest relaxed at each angle, atoms numbered as in the SMILES, hydrogens last, from a machine-learned potential, ±0.4 kJ/mol)**

C[S@@](=O)C1C=CCC=C1:

C1-S2-C4-C5 angle (degrees)  energy (kJ/mol)
-120                         26
-60                          0
0                            20
60                           5
120                          21
180                          7

O=C1C=C(c2ccc(Cl)cc2)C(=O)O1:

C3-C4-C5-C6 angle (degrees)  energy (kJ/mol)
-120                         10
-60                          10
0                            0
60                           10
120                          10
180                          0

CC(C)/C=C/[N+](=O)[O-]:

C4-C5-N6-O7 angle (degrees)  energy (kJ/mol)
-120                         15
-60                          16
0                            0
60                           16
120                          15
180                          0

F[C@@H](Cl)c1ccccc1:

F1-C2-C4-C5 angle (degrees)  energy (kJ/mol)
-120                         5
-60                          1
0                            1
60                           5
120                          0
180                          2